Computed acidities (gas phase, 298.15 K, machine-learned potential, ±0.02 eV):

CC(=O)OC(C)C(F)F:

| ion formed | atom | deprotonation enthalpy (eV) |
| --- | --- | --- |
| [CH2-]C(=O)OC(C)C(F)F | C | 15.756 |

CC(=O)OC(C)C(N)=O:

| ion formed | atom | deprotonation enthalpy (eV) |
| --- | --- | --- |
| CC(=O)OC(C)C([NH-])=O | N | 15.394 |
| [CH2-]C(=O)OC(C)C(N)=O | C | 15.553 |
| CC(=O)O[C-](C)C(N)=O | C | 15.981 |